Conformers (calculated, isolated molecules, atoms numbered as in the SMILES, hydrogens last, ±0.4 kJ/mol)

**C[C@H]1CC[C@@]2(S(=O)(=O)N[C@H]3CCCCCN3)OCC[C@@H](C#N)[C@H]2C1**

conformer	shape	ΔE (kJ/mol)
1	C4-C5-S6-O7 -57°; C5-S6-N9-C10 -113°; S6-N9-C10-C11 167°	0.00
2	C4-C5-S6-O7 -64°; C5-S6-N9-C10 64°; S6-N9-C10-C11 75°; C1 on C2 equatorial; S6 on C5 equatorial; O17 on C5 axial; C20 on C23 equatorial; C4 on C5 equatorial; S6 on C5 axial; C21 on C20 equatorial; C24 on C23 axial	1.15
3	C4-C5-S6-O7 -64°; C5-S6-N9-C10 69°; S6-N9-C10-C11 95°; C1 on C2 equatorial; S6 on C5 equatorial; O17 on C5 axial; C20 on C23 equatorial; C4 on C5 equatorial; S6 on C5 axial; C21 on C20 equatorial; C24 on C23 axial	3.69
4	C4-C5-S6-O7 -54°; C5-S6-N9-C10 173°; S6-N9-C10-C11 73°; C1 on C2 equatorial; S6 on C5 equatorial; O17 on C5 axial; C20 on C23 equatorial; C4 on C5 equatorial; S6 on C5 axial; C21 on C20 equatorial; C24 on C23 axial	12.38
5	C4-C5-S6-O7 -58°; C5-S6-N9-C10 -121°; S6-N9-C10-C11 154°; C1 on C2 equatorial; S6 on C5 equatorial; O17 on C5 axial; C20 on C23 equatorial; C4 on C5 equatorial; S6 on C5 axial; C21 on C20 equatorial; C24 on C23 axial	12.84

**C[C@H]1CC[C@@]2(S(=O)(=O)N[C@H]3CCCCCN3)OCC[C@@H](C#N)[C@@H]2C1**

conformer	shape	ΔE (kJ/mol)
1	C4-C5-S6-O7 -52°; C5-S6-N9-C10 -96°; S6-N9-C10-C11 153°; C1 on C2 axial; S6 on C5 axial; O17 on C5 equatorial; C20 on C23 equatorial; C4 on C5 equatorial; S6 on C5 axial; C21 on C20 equatorial; C24 on C23 equatorial	0.00
2	C4-C5-S6-O7 -55°; C5-S6-N9-C10 -110°; S6-N9-C10-C11 156°; C1 on C2 axial; S6 on C5 axial; O17 on C5 equatorial; C20 on C23 equatorial; C4 on C5 equatorial; S6 on C5 axial; C21 on C20 equatorial; C24 on C23 equatorial	4.88
3	C4-C5-S6-O7 172°; C5-S6-N9-C10 60°; S6-N9-C10-C11 57°	19.37
4	C4-C5-S6-O7 167°; C5-S6-N9-C10 56°; S6-N9-C10-C11 69°; C1 on C2 axial; S6 on C5 axial; O17 on C5 equatorial; C20 on C23 equatorial; C4 on C5 equatorial; S6 on C5 axial; C21 on C20 equatorial; C24 on C23 equatorial	19.81
5	C4-C5-S6-O7 -49°; C5-S6-N9-C10 94°; S6-N9-C10-C11 124°	20.15

**C[C@H]1CC[C@]23CN[C@](C)(C(F)(F)F)C[C@@H]2CC[C@H]3C1**

conformer	shape	ΔE (kJ/mol)
1	N7-C8-C10-F11 -62°; C1 on C2 equatorial; C6 on C5 axial; C15 on C5 equatorial; C17 on C18 equatorial; C4 on C5 axial; C18 on C5 equatorial; C9 on C8 axial; C10 on C8 equatorial; C16 on C15 equatorial	0.00
2	N7-C8-C10-F11 -60°; C1 on C2 equatorial; C6 on C5 axial; C15 on C5 equatorial; C17 on C18 equatorial; C4 on C5 axial; C18 on C5 equatorial; C9 on C8 axial; C10 on C8 equatorial; C16 on C15 equatorial	4.35

**C[C@H]1CC[C@]23CN[C@@](C)(C(F)(F)F)C[C@H]2CC[C@@H]3C1**

conformer	shape	ΔE (kJ/mol)
1	N7-C8-C10-F11 -60°; C1 on C2 equatorial; C6 on C5 axial; C15 on C5 equatorial; C17 on C18 axial; C4 on C5 equatorial; C18 on C5 axial; C9 on C8 axial; C10 on C8 equatorial; C16 on C15 equatorial	0.00
2	N7-C8-C10-F11 56°	3.20
3	N7-C8-C10-F11 56°	24.22
4	N7-C8-C10-F11 61°	26.98

**C[C@H]1CC[C@]23CN[C@@](C)(C(F)(F)F)C[C@@H]2CC[C@H]3C1**

conformer	shape	ΔE (kJ/mol)
1	N7-C8-C10-F11 62°	0.00
2	N7-C8-C10-F11 179°	2.93

**C[C@H]1[C@H](C#N)[C@H]2S[C@H](C)CC[C@@H]12**

conformer	shape	ΔE (kJ/mol)
1	C3 on C6 axial; C9 on C8 equatorial; C2 on C12 equatorial	0.00
2	differs in other angles	13.87
3	differs in other angles	15.10